Calculated bond lengths and angles (gas phase, atoms numbered as in the SMILES, hydrogens last)

C=CO[C@@H](/C=C\c1ccncc1)[Si](C)(C)C

bond: length (Å)
C1=C2: 1.334
C2-O3: 1.356
O3-C4: 1.437
C4-C5: 1.495
C5=C6: 1.341
C6-C7: 1.472
C7:C8: 1.396
C8:C9: 1.389
C9:N10: 1.336
N10:C11: 1.336
C11:C12: 1.388
C4-Si13: 1.913
Si13-C14: 1.863
Si13-C15: 1.864
Si13-C16: 1.863
C12:C7: 1.396

angle: value (degrees)
C1-C2-O3: 128.1
C2-O3-C4: 116.7
O3-C4-C5: 110.7
O3-C4-Si13: 104.5
C5-C4-Si13: 111.7
C4-C5-C6: 129.2
C5-C6-C7: 128.0
C6-C7-C8: 124.1
C6-C7-C12: 119.3
C8-C7-C12: 116.5
C7-C8-C9: 119.4
C8-C9-N10: 124.2
C9-N10-C11: 116.3
N10-C11-C12: 123.9

C=CO[C@@H](/C=C\c1ccncc1)c1ccncc1

bond: length (Å)
C1=C2: 1.333
C2-O3: 1.361
O3-C4: 1.426
C4-C5: 1.502
C5=C6: 1.339
C6-C7: 1.471
C7:C8: 1.395
C8:C9: 1.388
C9:N10: 1.336
N10:C11: 1.335
C11:C12: 1.390
C4-C13: 1.511
C13:C14: 1.390
C14:C15: 1.389
C15:N16: 1.335
N16:C17: 1.335
C17:C18: 1.390
C12:C7: 1.395
C18:C13: 1.389

angle: value (degrees)
C1-C2-O3: 128.0
C2-O3-C4: 116.5
O3-C4-C5: 107.2
O3-C4-C13: 112.1
C5-C4-C13: 109.8
C4-C5-C6: 125.4
C5-C6-C7: 126.7
C6-C7-C8: 120.0
C6-C7-C12: 122.9
C8-C7-C12: 117.1
C7-C8-C9: 119.3
C8-C9-N10: 123.8
C9-N10-C11: 116.6
N10-C11-C12: 124.1

C=CO[C@@H](C=O)/C=C\CC

bond: length (Å)
C1=C2: 1.334
C2-O3: 1.359
O3-C4: 1.418
C4-C5: 1.523
C5=O6: 1.205
C4-C7: 1.502
C7=C8: 1.335
C8-C9: 1.496
C9-C10: 1.529

angle: value (degrees)
C1-C2-O3: 127.9
C2-O3-C4: 115.7
O3-C4-C5: 109.9
O3-C4-C7: 106.8
C5-C4-C7: 108.8
C4-C5-O6: 123.3
C4-C7-C8: 125.0
C7-C8-C9: 126.9
C8-C9-C10: 111.4

C=CO[C@@H](C=O)/C=C/OC

bond: length (Å)
C1=C2: 1.333
C2-O3: 1.360
O3-C4: 1.413
C4-C5: 1.523
C5=O6: 1.204
C4-C7: 1.499
C7=C8: 1.336
C8-O9: 1.348
O9-C10: 1.416

angle: value (degrees)
C1-C2-O3: 127.8
C2-O3-C4: 115.7
O3-C4-C5: 109.8
O3-C4-C7: 109.5
C5-C4-C7: 107.2
C4-C5-O6: 123.4
C4-C7-C8: 122.4
C7-C8-O9: 127.0
C8-O9-C10: 116.0

C=CO[C@@H](C=O)/C=C\OC

bond: length (Å)
C1=C2: 1.332
C2-O3: 1.359
O3-C4: 1.424
C4-C5: 1.518
C5=O6: 1.203
C4-C7: 1.497
C7=C8: 1.333
C8-O9: 1.354
O9-C10: 1.420

angle: value (degrees)
C1-C2-O3: 128.1
C2-O3-C4: 116.8
O3-C4-C5: 104.6
O3-C4-C7: 112.1
C5-C4-C7: 109.6
C4-C5-O6: 123.2
C4-C7-C8: 124.0
C7-C8-O9: 122.3
C8-O9-C10: 114.3

C=CO[C@@H](C=O)/C=C\c1ccc(C#N)cc1

bond: length (Å)
C1=C2: 1.333
C2-O3: 1.361
O3-C4: 1.419
C4-C5: 1.526
C5=O6: 1.205
C4-C7: 1.496
C7=C8: 1.339
C8-C9: 1.470
C9:C10: 1.399
C10:C11: 1.388
C11:C12: 1.394
C12-C13: 1.434
C13#N14: 1.158
C12:C15: 1.397
C15:C16: 1.384
C16:C9: 1.401

angle: value (degrees)
C1-C2-O3: 127.8
C2-O3-C4: 115.6
O3-C4-C5: 109.0
O3-C4-C7: 106.1
C5-C4-C7: 109.6
C4-C5-O6: 123.8
C4-C7-C8: 126.7
C7-C8-C9: 127.9
C8-C9-C10: 123.0
C8-C9-C16: 118.2
C10-C9-C16: 118.8
C9-C10-C11: 120.5
C10-C11-C12: 120.0
C11-C12-C13: 120.0